Isomers (computed, gas phase, 298.15 K)

C13H14ClNO (±0.3 kcal/mol):

isomer                         ΔH relative to the lowest isomer listed (kcal/mol)
O=C(Cc1ccc(Cl)cc1)/N=C/C1CCC1  0.1
O=C(Cc1ccc(Cl)cc1)/N=C\C1CCC1  0.0

C8H9FO (±0.2 kcal/mol):

isomer                  ΔH relative to the lowest isomer listed (kcal/mol)
C#C[C@@H](C=C)O/C=C/CF  0.0
C#C[C@@H](C=C)O/C=C\CF  1.0

C11H15N (±0.2 kcal/mol):

isomer                 ΔH relative to the lowest isomer listed (kcal/mol)
CC(C)c1cccc(/C=C/N)c1  0.6
CC(C)c1cccc(/C=C\N)c1  0.0

C17H33NO (±0.3 kcal/mol):

isomer                               ΔH relative to the lowest isomer listed (kcal/mol)
C[C@@H](NC1CCCCCCC1)[C@@H]1CCCCCCO1  0.0
C[C@@H](NC1CCCCCCC1)[C@H]1CCCCCCO1   1.3

C4H6Cl2S (±0.17 kcal/mol):

isomer                  ΔH relative to the lowest isomer listed (kcal/mol)
CS[C@@]1(Cl)C[C@H]1Cl   0.0
CS[C@@]1(Cl)C[C@@H]1Cl  0.7

C14H22N4O2S (±0.3 kcal/mol):

isomer                                                  ΔH relative to the lowest isomer listed (kcal/mol)
O/N=C\[C@@]12CCCN[C@@H]1CNC[C@@H]2[C@@H](O)c1[nH]ccc1S  6.3
O/N=C/[C@@]12CCCN[C@@H]1CNC[C@@H]2[C@@H](O)c1[nH]ccc1S  7.8
O/N=C/[C@@]12CCCN[C@H]1CNC[C@@H]2[C@H](O)c1[nH]ccc1S    0.0
O/N=C/[C@@]12CCCN[C@H]1CNC[C@H]2[C@@H](O)c1[nH]ccc1S    4.3

C13H18O2S2 (±0.3 kcal/mol):

isomer                                    ΔH relative to the lowest isomer listed (kcal/mol)
c1coc(CS[C@@H]2CC[C@@H]3CCSC[C@H]3O2)c1   4.6
c1coc(CS[C@@H]2CC[C@@H]3CCSC[C@@H]3O2)c1  6.5
c1coc(CS[C@@H]2CC[C@H]3CCSC[C@H]3O2)c1    3.0
c1coc(CS[C@@H]2CC[C@H]3CCSC[C@@H]3O2)c1   0.0

C7H9F3 (±0.5 kcal/mol):

isomer                            ΔH relative to the lowest isomer listed (kcal/mol)
C/C=C(\C1CC1)C(F)(F)F             28.2
CC(C)C#CCC(F)(F)F                 30.3
FC/C(=C/C(F)F)C1CC1               43.9
FC(F)(F)[C@H]1[C@@H]2CCC[C@@H]21  10.3
C/C(=C\C1CC1)C(F)(F)F             25.9
C#CCC(C)(C)C(F)(F)F               29.1
C=CC[C@@H]1C[C@H]1C(F)(F)F        27.3
CC[C@@H]1C=C(C(F)(F)F)C1          29.4
FC[C@@H]1C[C@H]1/C=C/C(F)F        41.7
FCC1=CCC[C@@H]1C(F)F              17.8
C=C(/C=C/C(F)(F)F)CC              17.8
FC(F)(F)[C@@H]1CC=CCC1            0.0